Calculated isomers of C12H19OP (isolated molecules, 298.15 K, machine-learned potential, ±0.6 kcal/mol)

| isomer | enthalpy above the lowest of these (kcal/mol) |
| --- | --- |
| CC(C)(C)c1cccc(P(C)(C)=O)c1 | 0.0 |
| CCC[P@](C)c1cc(O)cc(CC)c1 | 36.2 |
| CC(C)OCc1ccccc1P(C)C | 45.7 |
| COc1ccc([P@H]CC(C)(C)C)cc1 | 51.3 |
| COc1ccc(C[P@H]C(C)(C)C)cc1 | 51.9 |